## Conformers (computed, isolated molecules, atoms numbered as in the SMILES, hydrogens last, from a machine-learned potential, ±0.1 kcal/mol)

### CC[P@@](c1c(OC(F)(F)F)nnn1P(C)C)[C@H](F)C(=O)[Si](C)(C)C

conformer,shape,relative energy (kcal/mol)
1,C1-C2-P3-C4 74°; C2-P3-C4-C5 15°; C4-C5-O6-C7 -143°; C5-O6-C7-F8 -75°; N12-N13-P14-C15 56°,0.00
2,C1-C2-P3-C4 74°; C2-P3-C4-C5 15°; C4-C5-O6-C7 -142°; C5-O6-C7-F8 -76°; N12-N13-P14-C15 57°,0.05
3,C1-C2-P3-C4 -52°; C2-P3-C4-C5 97°; C4-C5-O6-C7 130°; C5-O6-C7-F8 -42°; N12-N13-P14-C15 -46°,0.95
4,C1-C2-P3-C4 68°; C2-P3-C4-C5 -127°; C4-C5-O6-C7 100°; C5-O6-C7-F8 -58°; N12-N13-P14-C15 49°,1.11
5,C1-C2-P3-C4 166°; C2-P3-C4-C5 20°; C4-C5-O6-C7 -122°; C5-O6-C7-F8 168°; N12-N13-P14-C15 -47°,1.19

### O=C(CC(=O)OCS)OO

conformer,shape,relative energy (kcal/mol)
1,O1-C2-C3-C4 -52°; C2-C3-C4-O5 130°; C3-C4-O6-C7 -178°; C4-O6-C7-S8 77°; O6-C7-S8-H15 -80°; hydrogen bond O10-H···O1 1.85 Å,0.00
2,O1-C2-C3-C4 64°; C2-C3-C4-O5 -141°; C3-C4-O6-C7 178°; C4-O6-C7-S8 -77°; O6-C7-S8-H15 80°; hydrogen bond O10-H···O1 1.85 Å,0.00
3,O1-C2-C3-C4 -21°; C2-C3-C4-O5 109°; C3-C4-O6-C7 176°; C4-O6-C7-S8 174°; O6-C7-S8-H15 74°; hydrogen bond O10-H···O1 1.86 Å,2.19
4,O1-C2-C3-C4 4°; C2-C3-C4-O5 96°; C3-C4-O6-C7 174°; C4-O6-C7-S8 175°; O6-C7-S8-H15 73°; hydrogen bond O10-H···O1 1.86 Å,2.31
5,O1-C2-C3-C4 85°; C2-C3-C4-O5 6°; C3-C4-O6-C7 -179°; C4-O6-C7-S8 168°; O6-C7-S8-H15 74°; hydrogen bond O10-H···O1 1.86 Å,2.33

### O=CC[C@@H](N=O)Oc1ccccc1

conformer,shape,relative energy (kcal/mol)
1,O1-C2-C3-C4 -14°; C2-C3-C4-N5 160°; C3-C4-N5-O6 125°; C3-C4-O7-C8 153°; C4-O7-C8-C9 -60°,0.00
2,O1-C2-C3-C4 -13°; C2-C3-C4-N5 160°; C3-C4-N5-O6 120°; C3-C4-O7-C8 159°; C4-O7-C8-C9 13°,0.01
3,O1-C2-C3-C4 142°; C2-C3-C4-N5 172°; C3-C4-N5-O6 116°; C3-C4-O7-C8 163°; C4-O7-C8-C9 -170°,1.02
4,O1-C2-C3-C4 13°; C2-C3-C4-N5 78°; C3-C4-N5-O6 123°; C3-C4-O7-C8 162°; C4-O7-C8-C9 -172°,1.23
5,O1-C2-C3-C4 153°; C2-C3-C4-N5 -64°; C3-C4-N5-O6 116°; C3-C4-O7-C8 165°; C4-O7-C8-C9 7°,2.16